Conformers of O=[N+]([O-])c1ccc([P@@H]CCCO)cc1 (computed, gas phase, atoms numbered as in the SMILES, hydrogens last, ±0.1 kcal/mol)

| conformer | shape | energy above the lowest (kcal/mol) |
| --- | --- | --- |
| 1 | O1-N2-C4-C5 -180°; C6-C7-P8-C9 71°; C7-P8-C9-C10 52°; P8-C9-C10-C11 -178°; C9-C10-C11-O12 62° | 0.00 |
| 2 | O1-N2-C4-C5 -1°; C6-C7-P8-C9 71°; C7-P8-C9-C10 44°; P8-C9-C10-C11 62°; C9-C10-C11-O12 55° | 0.15 |
| 3 | O1-N2-C4-C5 -180°; C6-C7-P8-C9 71°; C7-P8-C9-C10 54°; P8-C9-C10-C11 -174°; C9-C10-C11-O12 61° | 0.19 |
| 4 | O1-N2-C4-C5 179°; C6-C7-P8-C9 100°; C7-P8-C9-C10 -75°; P8-C9-C10-C11 -179°; C9-C10-C11-O12 62° | 0.48 |
| 5 | O1-N2-C4-C5 -1°; C6-C7-P8-C9 77°; C7-P8-C9-C10 54°; P8-C9-C10-C11 -179°; C9-C10-C11-O12 -179° | 0.75 |